Bonds broken and formed (calculated, isolated molecules, 298.15 K, bond dissociation enthalpies in kJ/mol, from a machine-learned potential, ±2 kJ/mol)

NN1CCCC1=O + CCl (chloromethane) → CC1CC(=O)N(N)C1 + Cl (hydrogen chloride); broken C-H in NN1CCCC1=O 412.4, C-Cl in CCl (chloromethane) 349.7; formed C-C in CC1CC(=O)N(N)C1 370.3, H-Cl in Cl (hydrogen chloride) 431.1; ΔH 762.1 - 801.4 = -39.3 kJ/mol